# Bond dissociation enthalpies, calculated (isolated molecules, 298.15 K, machine-learned potential, ±0.5 kcal/mol)

## CCCOC(=S)CC#N

| bond | radicals formed | bond dissociation enthalpy (kcal/mol) |
| --- | --- | --- |
| C-C | [CH2]C(=S)OCCC + [C]#N | 107.2 |
| C-H | [CH2]CCOC(=S)CC#N + [H] (hydrogen atom) | 102.0 |
| C-H | C[CH]COC(=S)CC#N + [H] (hydrogen atom) | 99.5 |
| C-H | CC[CH]OC(=S)CC#N + [H] (hydrogen atom) | 98.4 |
| C-O | CCC[O] + N#CC[C]=S | 97.8 |
| C-C | [CH3] (methyl radical) + [CH2]COC(=S)CC#N | 91.4 |
| C-C | [CH2]C (ethyl radical) + [CH2]OC(=S)CC#N | 90.7 |
| C-H | CCCOC(=S)[CH]C#N + [H] (hydrogen atom) | 85.3 |
| C-C | CCCO[C]=S + [CH2]C#N | 79.6 |
| C-O | [CH2]CC + N#CCC([O])=S | 66.5 |

## COCCC(C)=O

| bond | radicals formed | bond dissociation enthalpy (kcal/mol) |
| --- | --- | --- |
| C-H | [CH2]OCCC(C)=O + [H] (hydrogen atom) | 96.4 |
| C-H | [CH2]C(=O)CCOC + [H] (hydrogen atom) | 96.3 |
| C-H | CO[CH]CC(C)=O + [H] (hydrogen atom) | 94.8 |
| C-H | COC[CH]C(C)=O + [H] (hydrogen atom) | 93.0 |
| C-O | C[O] (methoxy radical) + [CH2]CC(C)=O | 85.7 |
| C-C | COCC[C]=O + [CH3] (methyl radical) | 84.9 |
| C-C | [CH2]COC + C[C]=O (acetyl radical) | 84.3 |
| C-O | [CH3] (methyl radical) + CC(=O)CC[O] | 84.2 |
| C-C | [CH2]OC + [CH2]C(C)=O | 81.1 |

## NNc1ccccc1S

| bond | radicals formed | bond dissociation enthalpy (kcal/mol) |
| --- | --- | --- |
| C-H | NNc1cc[c]cc1S + [H] (hydrogen atom) | 113.8 |
| C-H | NNc1ccc[c]c1S + [H] (hydrogen atom) | 113.2 |
| C-H | NNc1c[c]ccc1S + [H] (hydrogen atom) | 112.6 |
| C-H | NNc1[c]cccc1S + [H] (hydrogen atom) | 112.4 |
| C-S | NNc1[c]cccc1 + [SH] (sulfanyl radical) | 89.5 |
| C-N | [NH]N + Sc1[c]cccc1 | 85.9 |
| N-H | [NH]Nc1ccccc1S + [H] (hydrogen atom) | 80.1 |
| S-H | NNc1ccccc1[S] + [H] (hydrogen atom) | 76.0 |
| N-H | N[N]c1ccccc1S + [H] (hydrogen atom) | 75.4 |
| N-N | [NH2] (amino radical) + [NH]c1ccccc1S | 51.4 |